Geometry of O=[N+]([O-])/C=C/[SiH3], C2H5NO2Si (computed, isolated molecules, Å, at the energy minimum)

11
O=[N+]([O-])/C=C/[SiH3] C2H5NO2Si
H 0.8768 -0.6121 -2.2746
C -0.3830 0.3442 -0.0703
H 0.1109 1.6780 -2.4019
N 0.2400 -0.3677 2.1740
O -0.6077 0.3575 2.6678
H -1.4765 -0.1206 -2.5283
H -1.1232 0.9617 0.4275
C 0.3912 -0.3953 0.7146
H 1.1791 -1.0694 0.4187
O 1.0004 -1.0977 2.7971
Si -0.2079 0.3215 -1.9246

Rotational constants (GHz): 9.935, 1.231, 1.109